**Reaction enthalpies from bond strengths (computed, gas phase, 298.15 K, bond dissociation enthalpies in kcal/mol, from a machine-learned potential, ±0.5 kcal/mol)**

COCC=CCC=O + Cl → O=CCC=CCOCCl + [H][H]: ΔH 12.0 kcal/mol
  broken: C-H in COCC=CCC=O 96.3, Cl-H in Cl 103.0
  formed: C-Cl in O=CCC=CCOCCl 83.2, H-H in [H][H] 104.1

COCC=CC[N+](=O)[O-] + S → COCS + C=CC[N+](=O)[O-]: ΔH 5.1 kcal/mol
  broken: C-C in COCC=CC[N+](=O)[O-] 98.4, S-H in S 90.9
  formed: C-S in COCS 72.4, C-H in C=CC[N+](=O)[O-] 111.8

COCC=COC(C)=O + Br → COCC=CBr + CC(=O)O: ΔH -2.3 kcal/mol
  broken: C-O in COCC=COC(C)=O 100.4, Br-H in Br 87.2
  formed: C-Br in COCC=CBr 80.6, O-H in CC(=O)O 109.3

COCC=CP(=O)(O)O + C → CCC=CP(=O)(O)O + CO: ΔH -4.6 kcal/mol
  broken: C-O in COCC=CP(=O)(O)O 71.1, C-H in C 104.7
  formed: C-C in CCC=CP(=O)(O)O 75.7, O-H in CO 104.7

COCC=CS(C)(=O)=O + F → CS(=O)(=O)C=CCF + CO: ΔH 5.9 kcal/mol
  broken: C-O in COCC=CS(C)(=O)=O 71.5, F-H in F 136.3
  formed: C-F in CS(=O)(=O)C=CCF 97.2, O-H in CO 104.7